**Calculated enthalpies of homolysis (isolated molecules, 298.15 K, ±2 kJ/mol)**

**C=CCOC(=O)c1cccc(C(C)(C)C)c1**

bond,radicals formed,enthalpy of homolysis (kJ/mol)
C-H,C=CCOC(=O)c1[c]ccc(C(C)(C)C)c1 + [H] (hydrogen atom),476
C-H,C=CCOC(=O)c1c[c]cc(C(C)(C)C)c1 + [H] (hydrogen atom),471
C-H,C=CCOC(=O)c1[c]c(C(C)(C)C)ccc1 + [H] (hydrogen atom),468
C-H,C=CCOC(=O)c1cc[c]c(C(C)(C)C)c1 + [H] (hydrogen atom),466
C-H,[CH]=CCOC(=O)c1cccc(C(C)(C)C)c1 + [H] (hydrogen atom),466
C-H,C=[C]COC(=O)c1cccc(C(C)(C)C)c1 + [H] (hydrogen atom),459
C-C,C=CCO[C]=O + CC(C)(C)c1c[c]ccc1,451
C-H,[CH2]C(C)(C)c1cccc(C(=O)OCC=C)c1 + [H] (hydrogen atom),429
C-O,C=CC[O] + CC(C)(C)c1cccc([C]=O)c1,420
C-C,[CH]=C (vinyl radical) + [CH2]OC(=O)c1cccc(C(C)(C)C)c1,415
C-C,C=CCOC(=O)c1c[c]ccc1 + C[C](C)C (tert-butyl radical),414
C-H,C=C[CH]OC(=O)c1cccc(C(C)(C)C)c1 + [H] (hydrogen atom),347
C-C,C=CCOC(=O)c1cccc([C](C)C)c1 + [CH3] (methyl radical),319
C-O,[CH2]C=C (allyl radical) + CC(C)(C)c1cccc(C([O])=O)c1,308

**C=CCOC(=O)c1cccc(C(C)=O)c1**

bond,radicals formed,enthalpy of homolysis (kJ/mol)
C-H,C=CCOC(=O)c1[c]ccc(C(C)=O)c1 + [H] (hydrogen atom),477
C-H,C=CCOC(=O)c1c[c]cc(C(C)=O)c1 + [H] (hydrogen atom),473
C-H,C=CCOC(=O)c1[c]c(C(C)=O)ccc1 + [H] (hydrogen atom),472
C-H,C=CCOC(=O)c1cc[c]c(C(C)=O)c1 + [H] (hydrogen atom),470
C-H,[CH]=CCOC(=O)c1cccc(C(C)=O)c1 + [H] (hydrogen atom),466
C-H,C=[C]COC(=O)c1cccc(C(C)=O)c1 + [H] (hydrogen atom),459
C-C,C=CCO[C]=O + CC(=O)c1c[c]ccc1,451
C-O,C=CC[O] + CC(=O)c1cccc([C]=O)c1,422
C-C,[CH]=C (vinyl radical) + [CH2]OC(=O)c1cccc(C(C)=O)c1,416
C-C,C=CCOC(=O)c1c[c]ccc1 + C[C]=O (acetyl radical),411
C-H,[CH2]C(=O)c1cccc(C(=O)OCC=C)c1 + [H] (hydrogen atom),404
C-C,C=CCOC(=O)c1cccc([C]=O)c1 + [CH3] (methyl radical),358
C-H,C=C[CH]OC(=O)c1cccc(C(C)=O)c1 + [H] (hydrogen atom),348
C-O,[CH2]C=C (allyl radical) + CC(=O)c1cccc(C([O])=O)c1,312

**C=CCOC(=O)c1cccc(C)c1**

bond,radicals formed,enthalpy of homolysis (kJ/mol)
C-H,C=CCOC(=O)c1[c]ccc(C)c1 + [H] (hydrogen atom),476
C-H,C=CCOC(=O)c1[c]c(C)ccc1 + [H] (hydrogen atom),474
C-H,C=CCOC(=O)c1c[c]cc(C)c1 + [H] (hydrogen atom),472
C-H,C=CCOC(=O)c1cc[c]c(C)c1 + [H] (hydrogen atom),471
C-H,[CH]=CCOC(=O)c1cccc(C)c1 + [H] (hydrogen atom),467
C-H,C=[C]COC(=O)c1cccc(C)c1 + [H] (hydrogen atom),459
C-C,C=CCO[C]=O + Cc1c[c]ccc1,450
C-C,C=CCOC(=O)c1c[c]ccc1 + [CH3] (methyl radical),433
C-O,C=CC[O] + Cc1cccc([C]=O)c1,420
C-C,[CH]=C (vinyl radical) + [CH2]OC(=O)c1cccc(C)c1,415
C-H,[CH2]c1cccc(C(=O)OCC=C)c1 + [H] (hydrogen atom),376
C-H,C=C[CH]OC(=O)c1cccc(C)c1 + [H] (hydrogen atom),347
C-O,[CH2]C=C (allyl radical) + Cc1cccc(C([O])=O)c1,308

**C=CCOC(=O)c1cccc(C=C)c1**

bond,radicals formed,enthalpy of homolysis (kJ/mol)
C-C,C=CCOC(=O)c1c[c]ccc1 + [CH]=C (vinyl radical),486
C-H,C=CCOC(=O)c1[c]ccc(C=C)c1 + [H] (hydrogen atom),477
C-H,C=CCOC(=O)c1[c]c(C=C)ccc1 + [H] (hydrogen atom),473
C-H,C=CCOC(=O)c1c[c]cc(C=C)c1 + [H] (hydrogen atom),472
C-H,C=CCOC(=O)c1cc[c]c(C=C)c1 + [H] (hydrogen atom),470
C-H,[CH]=CCOC(=O)c1cccc(C=C)c1 + [H] (hydrogen atom),467
C-H,[CH]=Cc1cccc(C(=O)OCC=C)c1 + [H] (hydrogen atom),464
C-H,C=[C]COC(=O)c1cccc(C=C)c1 + [H] (hydrogen atom),459
C-C,C=CCO[C]=O + C=Cc1c[c]ccc1,450
C-H,C=[C]c1cccc(C(=O)OCC=C)c1 + [H] (hydrogen atom),434
C-O,C=CC[O] + C=Cc1cccc([C]=O)c1,421
C-C,[CH]=C (vinyl radical) + [CH2]OC(=O)c1cccc(C=C)c1,415
C-H,C=C[CH]OC(=O)c1cccc(C=C)c1 + [H] (hydrogen atom),348
C-O,[CH2]C=C (allyl radical) + C=Cc1cccc(C([O])=O)c1,309